## Calculated conformers (isolated molecules, atoms numbered as in the SMILES, hydrogens last, ±0.1 kcal/mol)

### COc1ccncc1C(C)=O

conformer,shape,relative energy (kcal/mol)
1,C1-O2-C3-C4 0°; C7-C8-C9-C10 157°,0.00
2,C1-O2-C3-C4 91°; C7-C8-C9-C10 150°,4.29

### COc1ccncc1N(C)C

conformer,shape,relative energy (kcal/mol)
1,C1-O2-C3-C4 3°; C7-C8-N9-C10 -12°,0.00
2,C1-O2-C3-C4 1°; C7-C8-N9-C10 115°,1.69
3,C1-O2-C3-C4 115°; C7-C8-N9-C10 -10°,1.97

### COc1ccncc1OC

conformer,shape,relative energy (kcal/mol)
1,C1-O2-C3-C4 0°; C7-C8-O9-C10 0°,0.00
2,C1-O2-C3-C4 -2°; C7-C8-O9-C10 -111°,1.31
3,C1-O2-C3-C4 179°; C7-C8-O9-C10 0°,3.23
4,C1-O2-C3-C4 0°; C7-C8-O9-C10 -179°,3.47

### COc1ccncc1S(C)(=O)=O

conformer,shape,relative energy (kcal/mol)
1,C1-O2-C3-C4 5°; C7-C8-S9-C10 118°,0.00
2,C1-O2-C3-C4 -73°; C7-C8-S9-C10 -117°,1.97
3,C1-O2-C3-C4 -1°; C7-C8-S9-C10 0°,3.89

### COc1ccncc1SC

conformer,shape,relative energy (kcal/mol)
1,C1-O2-C3-C4 0°; C7-C8-S9-C10 0°,0.00
2,C1-O2-C3-C4 2°; C7-C8-S9-C10 119°,0.54
3,C1-O2-C3-C4 127°; C7-C8-S9-C10 121°,4.21

### COc1cnccc1CO

conformer,shape,relative energy (kcal/mol)
1,C1-O2-C3-C4 0°; C7-C8-C9-O10 -1°; C8-C9-O10-H19 179°,0.00
2,C1-O2-C3-C4 0°; C7-C8-C9-O10 7°; C8-C9-O10-H19 70°,0.00